Electron affinities of radicals, computed (gas phase, 298.15 K, from a machine-learned potential, ±2 kJ/mol)

radical,anion,electron affinity (kJ/mol)
[C]#Cc1ccccc1C#N,[C-]#Cc1ccccc1C#N,350.5
[CH2]C(=O)Nc1ccc(CO)cn1,[CH2-]C(=O)Nc1ccc(CO)cn1,210.0
CC(=O)[N]c1ccc(CO)cn1,CC(=O)[N-]c1ccc(CO)cn1,294.6
CC(=O)Nc1ccc(C[O])cn1,CC(=O)Nc1ccc(C[O-])cn1,229.7
CCC[N]C(=O)c1cccc(C(N)=O)c1,CCC[N-]C(=O)c1cccc(C(N)=O)c1,308.4
CCCNC(=O)c1cccc(C([NH])=O)c1,CCCNC(=O)c1cccc(C([NH-])=O)c1,319.3
[NH]C(C(=O)OCBr)C1CC1,[NH-]C(C(=O)OCBr)C1CC1,157.4